Distorted molecules, calculated forces (eV/Å, ±0.009) and positions (Å). Atoms in the order of the SMILES, hydrogens last

CC(=O)CCC(=O)C(=O)CCO:

Energy above the relaxed shape: 10.27 eV

C1: force (-2.75, 0.43, 0.91); at (3.08, 1.79, -1.00)
C2: force (8.31, 2.33, 1.66); at (1.81, 0.75, -0.44)
O3: force (-5.65, -0.34, -1.77); at (0.79, 0.95, -0.91)
C4: force (6.29, 3.14, -7.21); at (2.21, -0.25, 0.75)
C5: force (2.65, -12.81, -1.89); at (1.16, -1.12, 0.78)
C6: force (-5.04, 5.99, 2.64); at (-0.06, -0.65, 1.07)
O7: force (-0.46, 0.18, 1.11); at (-0.10, 0.26, 1.90)
C8: force (0.08, -6.71, -3.22); at (-1.32, -0.76, 0.29)
O9: force (-1.45, 4.58, 2.05); at (-1.29, -1.92, -0.36)
C10: force (-12.65, -26.23, 7.93); at (-2.50, 0.28, 0.30)
C11: force (6.36, -3.45, -1.70); at (-3.63, -0.30, -0.55)
O12: force (2.83, -2.80, 0.63); at (-4.25, -1.46, -0.18)
H13: force (-0.16, 0.80, -0.02); at (3.84, 1.14, -1.45)
H14: force (0.17, -0.77, -0.79); at (3.42, 2.35, -0.09)
H15: force (1.37, -2.46, 1.12); at (2.55, 2.65, -1.66)
H16: force (-3.83, 0.90, 1.59); at (3.46, -0.74, 0.20)
H17: force (0.22, 1.06, 2.53); at (2.64, 0.35, 1.46)
H18: force (0.64, 2.15, 2.28); at (1.04, -1.83, -0.23)
H19: force (-1.82, 1.87, -1.13); at (1.58, -2.04, 1.50)
H20: force (-0.42, 0.57, -1.85); at (-2.67, 0.20, 1.46)
H21: force (14.57, 23.47, -5.35); at (-2.04, 0.90, 0.18)
H22: force (-6.33, 6.03, -0.56); at (-4.13, 0.48, -0.68)
H23: force (0.07, -0.52, 0.97); at (-3.22, -0.35, -1.61)
H24: force (-2.99, 2.59, 0.07); at (-3.44, -2.19, -0.21)

CC[C@@H](O)CC(=O)C[SiH3]:

Energy above the relaxed shape: 6.80 eV

C1: force (-1.67, 5.14, -1.48); at (3.07, -0.68, -1.93)
C2: force (3.74, 3.27, 2.63); at (1.80, 0.20, -1.52)
C3: force (-1.09, 1.55, -2.78); at (1.14, -0.37, -0.28)
O4: force (-1.05, -0.11, 1.54); at (2.14, -0.57, 0.64)
C5: force (4.12, -7.72, -1.33); at (-0.23, 0.73, 0.18)
C6: force (-9.97, 18.73, -12.50); at (-0.69, -0.07, 1.36)
O7: force (6.15, -16.02, 12.19); at (-0.52, -0.84, 2.06)
C8: force (-1.13, -5.86, 2.73); at (-2.06, 0.85, 1.68)
Si9: force (2.03, 3.68, -1.34); at (-3.63, 0.03, 0.87)
H10: force (0.70, 0.08, 0.94); at (3.46, -0.20, -2.85)
H11: force (0.89, 0.25, 0.94); at (3.72, -0.88, -1.13)
H12: force (-1.87, -5.22, -1.70); at (2.70, -1.49, -2.32)
H13: force (0.36, -0.74, -1.28); at (1.01, 0.63, -2.13)
H14: force (-2.33, -2.83, -0.25); at (2.48, 1.32, -1.24)
H15: force (0.21, -0.28, 0.70); at (0.62, -1.26, -0.66)
H16: force (0.62, -0.27, -0.01); at (1.66, -0.79, 1.46)
H17: force (-0.99, 0.56, 0.44); at (-0.67, 0.78, -0.80)
H18: force (2.30, 4.17, 1.24); at (0.49, 1.30, 0.53)
H19: force (0.13, 3.02, -0.52); at (-1.83, 1.84, 1.62)
H20: force (-0.10, 0.97, -1.63); at (-2.18, 0.54, 2.81)
H21: force (-0.14, -0.55, -0.35); at (-4.76, 0.86, 1.37)
H22: force (-0.17, -1.57, 0.54); at (-3.68, -1.35, 1.08)
H23: force (-0.74, -0.25, 1.27); at (-3.32, 0.23, -0.68)